Effects of one substituent (computed, isolated molecules, 298.15 K, ±3 kJ/mol):

Bond dissociation enthalpy

| substituent | molecule | product | bond dissociation enthalpy (kJ/mol) |
| --- | --- | --- | --- |
| aminomethyl | NCc1ccc2nc(C(F)(F)F)[nH]c2c1 | NCc1[c]cc2nc(C(F)(F)F)[nH]c2c1 + [H] | 473 |
| bromo | FC(F)(F)c1nc2ccc(Br)cc2[nH]1 | FC(F)(F)c1nc2c[c]c(Br)cc2[nH]1 + [H] | 479 |
| ethyl | CCc1ccc2nc(C(F)(F)F)[nH]c2c1 | CCc1[c]cc2nc(C(F)(F)F)[nH]c2c1 + [H] | 473 |
| fluoro | Fc1ccc2nc(C(F)(F)F)[nH]c2c1 | Fc1[c]cc2nc(C(F)(F)F)[nH]c2c1 + [H] | 484 |
| hydroxy | Oc1ccc2nc(C(F)(F)F)[nH]c2c1 | Oc1[c]cc2nc(C(F)(F)F)[nH]c2c1 + [H] | 476 |
| cyclopropyl | FC(F)(F)c1nc2ccc(C3CC3)cc2[nH]1 | FC(F)(F)c1nc2c[c]c(C3CC3)cc2[nH]1 + [H] | 471 |
| methoxy | COc1ccc2nc(C(F)(F)F)[nH]c2c1 | COc1[c]cc2nc(C(F)(F)F)[nH]c2c1 + [H] | 475 |
| methylsulfonyl | CS(=O)(=O)c1ccc2nc(C(F)(F)F)[nH]c2c1 | CS(=O)(=O)c1[c]cc2nc(C(F)(F)F)[nH]c2c1 + [H] | 480 |
| mercapto | FC(F)(F)c1nc2ccc(S)cc2[nH]1 | FC(F)(F)c1nc2c[c]c(S)cc2[nH]1 + [H] | 474 |
| methyl | Cc1ccc2nc(C(F)(F)F)[nH]c2c1 | Cc1[c]cc2nc(C(F)(F)F)[nH]c2c1 + [H] | 473 |
| hydroxymethyl | OCc1ccc2nc(C(F)(F)F)[nH]c2c1 | OCc1[c]cc2nc(C(F)(F)F)[nH]c2c1 + [H] | 474 |
| ethynyl | C#Cc1ccc2nc(C(F)(F)F)[nH]c2c1 | C#Cc1[c]cc2nc(C(F)(F)F)[nH]c2c1 + [H] | 479 |
| acetyl | CC(=O)c1ccc2nc(C(F)(F)F)[nH]c2c1 | CC(=O)c1[c]cc2nc(C(F)(F)F)[nH]c2c1 + [H] | 470 |
| tert-butyl | CC(C)(C)c1ccc2nc(C(F)(F)F)[nH]c2c1 | CC(C)(C)c1[c]cc2nc(C(F)(F)F)[nH]c2c1 + [H] | 468 |
| trifluoromethyl | FC(F)(F)c1ccc2nc(C(F)(F)F)[nH]c2c1 | FC(F)(F)c1[c]cc2nc(C(F)(F)F)[nH]c2c1 + [H] | 480 |
| dimethylamino | CN(C)c1ccc2nc(C(F)(F)F)[nH]c2c1 | CN(C)c1[c]cc2nc(C(F)(F)F)[nH]c2c1 + [H] | 466 |
| nitro | O=[N+]([O-])c1ccc2nc(C(F)(F)F)[nH]c2c1 | O=[N+]([O-])c1[c]cc2nc(C(F)(F)F)[nH]c2c1 + [H] | 485 |
| methylthio | CSc1ccc2nc(C(F)(F)F)[nH]c2c1 | CSc1[c]cc2nc(C(F)(F)F)[nH]c2c1 + [H] | 470 |
| chloro | FC(F)(F)c1nc2ccc(Cl)cc2[nH]1 | FC(F)(F)c1nc2c[c]c(Cl)cc2[nH]1 + [H] | 481 |
| H | FC(F)(F)c1nc2ccccc2[nH]1 | FC(F)(F)c1nc2c[c]ccc2[nH]1 + [H] | 474 |

Loss of hydrogen from the alcohol

| substituent | molecule | product | reaction enthalpy (kJ/mol) |
| --- | --- | --- | --- |
| allyl | C=CCC(CO)CC(=O)OC | C=CCC(C=O)CC(=O)OC + [H][H] | 69 |
| 2-thienyl | COC(=O)CC(CO)c1cccs1 | COC(=O)CC(C=O)c1cccs1 + [H][H] | 75 |
| carboxymethyl | COC(=O)CC(CO)CC(=O)O | COC(=O)CC(C=O)CC(=O)O + [H][H] | 76 |
| trimethylsilyl | COC(=O)CC(CO)[Si](C)(C)C | COC(=O)CC(C=O)[Si](C)(C)C + [H][H] | 59 |
| H | COC(=O)CCCO | COC(=O)CCC=O + [H][H] | 71 |
| fluoro | COC(=O)CC(F)CO | COC(=O)CC(F)C=O + [H][H] | 88 |

Proton affinity

| substituent | molecule | product | proton affinity (kJ/mol) |
| --- | --- | --- | --- |
| carbamoyl | C#CCC(=O)N(C)CC(N)=O | C#CCC(=[OH+])N(C)CC(N)=O | 918 |
| methoxy | C#CCC(=O)N(C)COC | C#CCC(=[OH+])N(C)COC | 910 |
| formyl | C#CCC(=O)N(C)CC=O | C#CCC(=[OH+])N(C)CC=O | 908 |
| hydroxymethyl | C#CCC(=O)N(C)CCO | C#CCC(=[OH+])N(C)CCO | 932 |
| phenyl | C#CCC(=O)N(C)Cc1ccccc1 | C#CCC(=[OH+])N(C)Cc1ccccc1 | 926 |
| vinyl | C#CCC(=O)N(C)CC=C | C#CCC(=[OH+])N(C)CC=C | 920 |
| fluoro | C#CCC(=O)N(C)CF | C#CCC(=[OH+])N(C)CF | 879 |
| methylsulfonyl | C#CCC(=O)N(C)CS(C)(=O)=O | C#CCC(=[OH+])N(C)CS(C)(=O)=O | 885 |
| nitro | C#CCC(=O)N(C)C[N+](=O)[O-] | C#CCC(=[OH+])N(C)C[N+](=O)[O-] | 863 |
| ethyl | C#CCC(=O)N(C)CCC | C#CCC(=[OH+])N(C)CCC | 926 |
| H | C#CCC(=O)N(C)C | C#CCC(=[OH+])N(C)C | 918 |
| methoxycarbonyl | C#CCC(=O)N(C)CC(=O)OC | C#CCC(=[OH+])N(C)CC(=O)OC | 918 |
| cyano | C#CCC(=O)N(C)CC#N | C#CCC(=[OH+])N(C)CC#N | 872 |
| benzyl | C#CCC(=O)N(C)CCc1ccccc1 | C#CCC(=[OH+])N(C)CCc1ccccc1 | 931 |
| hydroxy | C#CCC(=O)N(C)CO | C#CCC(=[OH+])N(C)CO | 899 |
| bromo | C#CCC(=O)N(C)CBr | C#CCC(=[OH+])N(C)CBr | 881 |
| tert-butyl | C#CCC(=O)N(C)CC(C)(C)C | C#CCC(=[OH+])N(C)CC(C)(C)C | 930 |
| isopropyl | C#CCC(=O)N(C)CC(C)C | C#CCC(=[OH+])N(C)CC(C)C | 930 |
| carboxy | C#CCC(=O)N(C)CC(=O)O | C#CCC(=[OH+])N(C)CC(=O)O | 910 |
| cyclopropyl | C#CCC(=O)N(C)CC1CC1 | C#CCC(=[OH+])N(C)CC1CC1 | 928 |